Conformers (computed, gas phase, atoms numbered as in the SMILES, hydrogens last, from a machine-learned potential, ±0.1 kcal/mol)

**CC(=O)O/N=C\C(C)(C)C**

conformer: shape, relative energy (kcal/mol)
- 1: C1-C2-O4-N5 0°; C2-O4-N5-C6 180°; N5-C6-C7-C8 -180°, 0.00
- 2: C1-C2-O4-N5 180°; C2-O4-N5-C6 180°; N5-C6-C7-C8 -180°, 1.07
- 3: C1-C2-O4-N5 -179°; C2-O4-N5-C6 -180°; N5-C6-C7-C8 179°, 1.10

**CC(=O)O/N=C/C(F)(F)F**

- 1: C1-C2-O4-N5 0°; C2-O4-N5-C6 180°; N5-C6-C7-F8 121°, 0.00
- 2: C1-C2-O4-N5 -180°; C2-O4-N5-C6 -180°; N5-C6-C7-F8 122°, 0.28